**Proton affinities (calculated, isolated molecules, 298.15 K, ±0.02 eV)**

**CN=C(Br)COC(F)(F)F**

ion formed: atom | proton affinity (eV)
C[NH+]=C(Br)COC(F)(F)F: N | 9.130

**CCC1(COc2cn[nH]n2)CCCC2(C)CNCC21**

CCC1(COc2cn[nH]n2)CCCC2(C)C[NH2+]CC21: N | 10.063
CCC1(COc2c[nH+][nH]n2)CCCC2(C)CNCC21: N | 8.863
CCC1(C[OH+]c2cn[nH]n2)CCCC2(C)CNCC21: O | 8.156

**CCCNCC#N**

CCC[NH2+]CC#N: N | 9.110
CCCNCC#[NH+]: N | 8.237

**CP(C)C(CN)CBr**

C[PH+](C)C(CN)CBr: P | 10.109
CP(C)C(C[NH3+])CBr: N | 9.799

**N#CCC(=S)B(O)O**

[NH+]#CCC(=S)B(O)O: N | 8.245
N#CCC(=[SH+])B(O)O: S | 8.099
N#CCC(=S)B(O)[OH2+]: O | 7.788

**Nc1nc(=O)[nH]cc1CCO**

Nc1[nH+]c(=O)[nH]cc1CCO: N | 10.204
[NH3+]c1nc(=O)[nH]cc1CCO: N | 9.132

**CC(C)(C)CC=CC(=O)Cc1ccccc1**

CC(C)(C)CC=CC(=[OH+])Cc1ccccc1: O | 9.270

**O=C1CCC(Cc2ccccc2)CC1Cl**

[OH+]=C1CCC(Cc2ccccc2)CC1Cl: O | 8.748

**Clc1nnoc1Cl**

Clc1[nH+]noc1Cl: N | 7.967
Clc1n[nH+]oc1Cl: N | 7.733

**C=CCC(C)=O**

C=CCC(C)=[OH+]: O | 8.724

**CC(CCC=O)C(F)(F)F**

CC(CCC=[OH+])C(F)(F)F: O | 8.254